**Computed heats of reaction (gas phase, 298.15 K, machine-learned potential, ±2 kJ/mol)**

| reaction | type | reaction enthalpy (kJ/mol) | ΔG (kJ/mol) |
| --- | --- | --- | --- |
| CN(C)CC(=O)NCN + chlorine, ClCl → CN(C)C(Cl)C(=O)NCN + hydrogen chloride, Cl | chlorination of a saturated carbon | -125.6 | -122.3 |
| CN(C)CC(=O)NCN + chlorine, ClCl → CN(CCl)CC(=O)NCN + hydrogen chloride, Cl | chlorination of a saturated carbon | -132.9 | -132.0 |
| CN(C)CC(=O)NCN + methane, C → CCN(C)C + NCNC=O | exchange of groups with methane | 45.6 | 35.6 |
| CCNCC=O + methylamine, CN → CCNCC=NC + water, O | imine formation with methylamine | -18.3 | -13.9 |
| CCNCC=O + methanol, CO → CCNCC(O)OC | addition of methanol to the carbonyl group | -63.3 | -9.0 |
| CCNCC=O + chlorine, ClCl → O=CCNCCCl + hydrogen chloride, Cl | chlorination of a saturated carbon | -119.2 | -116.1 |
| CCNCC=O + hydroxylamine, NO → CCNCC=NO + water, O | oxime formation | -50.6 | -44.5 |
| N#CC(=C=O)CCF + methane, C → CC(=C=O)C#N + CCF | exchange of groups with methane | 8.3 | -0.8 |
| N#CC(=C=O)CCF + water, O → NC(=O)C(=C=O)CCF | addition of water to the C≡N bond | -95.5 | -48.5 |
| N#CC(=C=O)CCF + methane, C → acetonitrile, CC#N + O=C=CCCF | exchange of groups with methane | 3.4 | -2.2 |
| N#CC(=C=O)CCF + chlorine, ClCl → N#CC(=C=O)C(Cl)CF + hydrogen chloride, Cl | chlorination of a saturated carbon | -111.3 | -108.4 |
| CNc1csc(F)n1 + nitric acid, O[N+](=O)[O-] → CNc1nc(F)sc1[N+](=O)[O-] + water, O | nitration of the aromatic ring with nitric acid | -132.2 | -128.1 |
| CNc1csc(F)n1 + chlorine, ClCl → CNc1nc(F)sc1Cl + hydrogen chloride, Cl | chlorination of the aromatic ring | -98.2 | -98.4 |
| CNc1csc(F)n1 + chlorine, ClCl → Fc1nc(NCCl)cs1 + hydrogen chloride, Cl | chlorination of a saturated carbon | -131.8 | -129.3 |
| O=C(O)CCC=S + methane, C → CCCC=S + formic acid, O=CO | exchange of groups with methane | 39.2 | 30.5 |
| O=C(O)CCC=S + methylamine, CN → CNC(=O)CCC=S + water, O | condensation of the acid with methylamine | -28.5 | -27.0 |
| O=C(O)CCC=S + chlorine, ClCl → O=C(O)C(Cl)CC=S + hydrogen chloride, Cl | chlorination of a saturated carbon | -99.8 | -96.4 |
| O=C(O)CCC=S → CCC=S + carbon dioxide, O=C=O | loss of carbon dioxide | -29.3 | -73.7 |
| O=Cc1n[nH]c(O)n1 + hydrogen, [H][H] → OCc1n[nH]c(O)n1 | hydrogenation of the C=O bond | -80.0 | -46.6 |
| O=Cc1n[nH]c(O)n1 + hydroxylamine, NO → ON=Cc1n[nH]c(O)n1 + water, O | oxime formation | -57.6 | -49.6 |
| CCC#CCCF + hydrogen, [H][H] → CCC=CCCF | hydrogenation of the C#C bond to C=C | -161.7 | -122.7 |
| CCC#CCCF + methane, C → CCC#CCC + fluoromethane, CF | exchange of groups with methane | 24.7 | 22.0 |
| CCC#CCCF + methane, C → C#CCCF + propane, CCC | exchange of groups with methane | 27.3 | 24.4 |
| CCC#CCCF + chlorine, ClCl → FCCC#CCCCl + hydrogen chloride, Cl | chlorination of a saturated carbon | -117.5 | -115.1 |
| C=CBCC#N + water, O → CC(O)BCC#N | addition of water to the C=C bond | -13.6 | 32.7 |
| C=CBCC#N + methane, C → hydrogen cyanide, C#N + C=CBCC | exchange of groups with methane | 56.5 | 53.2 |
| C=CBCC#N + hydrogen, [H][H] → CCBCC#N | hydrogenation of the C=C bond | -112.5 | -78.7 |
| C=CBCC#N + hydrogen bromide, Br → N#CCBCCBr | addition of hydrogen bromide to the C=C bond | -59.0 | -14.8 |